Bonds broken and formed, computed (gas phase, 298.15 K, bond dissociation enthalpies in kcal/mol, ±0.5 kcal/mol)

CN(C)C(N)CCCl + water, O -> CN(C)C(N)CO + chloromethane, CCl; broken C-C in CN(C)C(N)CCCl 89.2, O-H in water, O 118.6; formed C-O in CN(C)C(N)CO 96.7, C-H in chloromethane, CCl 99.1; ΔH 207.8 - 195.8 = 12.0 kcal/mol